Geometry (calculated, gas phase, Å, at the energy minimum):

20
C4H10N2O2S2
S -1.389 -1.595 -0.308
H -0.894 -1.163 1.939
O -0.450 -2.163 -1.287
H -1.303 -3.598 0.945
H 0.094 2.804 0.541
H 2.236 1.679 0.316
H 0.768 -0.503 -0.951
H 0.521 2.233 -2.152
H 2.479 1.034 -1.312
O -0.142 2.929 -0.385
N 0.893 0.228 -0.263
S 0.544 1.019 2.274
H -2.717 -3.509 -0.149
C 0.942 2.523 -1.189
C -2.112 -2.971 0.576
C 0.338 0.048 0.938
H 1.642 3.347 -1.362
C 1.729 1.365 -0.595
H -2.742 -2.601 1.383
N -0.437 -1.105 1.038

Structure: C[S@](=O)NC(=S)NCCO

27
C7H14BNO3S
H 0.117 -1.671 0.309
C 1.357 -0.178 -0.525
H 1.513 -0.788 -1.418
H -3.486 0.483 -1.163
C -0.094 0.061 1.511
H -1.879 -2.363 0.851
H -0.986 -0.296 2.025
B -2.581 -0.881 -0.207
C -1.182 -0.353 -0.767
H 2.666 -1.457 0.581
H 3.437 0.036 0.041
O -2.714 -1.970 0.599
O -3.718 -0.249 -0.579
H -0.392 2.520 -2.347
H -1.501 1.649 -0.453
H -1.008 -0.947 -1.677
C 2.516 -0.383 0.449
C 0.036 -0.589 0.138
H -0.087 0.855 -2.866
C -0.217 1.504 -1.999
H 2.993 -0.018 2.523
N -1.349 1.029 -1.241
H -0.164 1.151 1.411
H 2.158 1.326 1.725
O 1.004 -0.269 2.341
S 1.347 1.562 -1.066
C 2.217 0.235 1.805

Structure: OB(O)[C@H]1NCS[C@H]2CCOC[C@H]21

27
C7H14BNO3S
C -1.117 -1.131 2.030
H 2.777 1.095 -0.907
O -0.237 1.335 -3.082
H 3.534 0.274 1.110
H -1.341 -0.236 2.615
C -0.298 0.196 0.068
O 0.789 2.898 -1.652
H 2.758 -1.060 0.230
H -0.881 -1.939 2.725
H -3.214 -1.622 1.811
N 2.056 0.897 -0.222
C -1.568 -0.267 -0.646
H -2.143 -2.439 0.658
O -2.633 -0.478 0.260
C 0.068 -0.855 1.116
H -1.916 0.478 -1.357
H 1.271 2.918 -0.817
H 1.021 -0.492 -1.475
H -0.430 2.129 -3.586
H 0.345 -1.781 0.599
B 0.447 1.614 -1.940
C -2.328 -1.497 1.191
H -0.521 1.128 0.596
C 2.590 -0.086 0.706
H -1.362 -1.193 -1.202
S 1.490 -0.338 2.106
C 0.843 0.451 -0.934

Structure: OB(O)[C@H]1NCS[C@H]2CCOC[C@@H]21

27
C7H14BNO3S
O -0.093 0.071 -2.973
H -0.860 2.735 0.908
H -1.211 -0.941 -0.318
H 1.343 -1.446 -0.452
N -0.801 1.848 -1.026
C 0.499 1.189 -0.760
H 0.549 0.846 1.383
H 0.275 -3.014 2.511
O 2.191 0.156 -2.389
C 1.468 -0.822 0.443
C -0.963 -1.405 1.771
H -2.314 2.932 -0.088
H 2.460 -0.376 0.401
O 1.432 -1.645 1.589
C -1.509 2.249 0.173
H -0.646 2.660 -1.611
C 0.387 0.259 0.475
H -1.902 -1.961 1.806
H -0.928 0.414 -2.624
H 2.285 -0.302 -3.228
H 1.276 1.926 -0.517
H -0.868 -0.851 2.706
C 0.210 -2.359 1.645
C -0.978 -0.412 0.611
H 0.108 -2.981 0.746
S -2.301 0.803 0.924
B 0.889 0.426 -2.104

Structure: OB(O)[C@H]1NCS[C@@H]2CCOC[C@H]21

23
C7H10F2O3S
C 0.056 0.703 -1.032
F -0.321 3.356 -2.144
C 0.157 1.085 -2.475
H -1.268 -2.700 2.671
C -0.667 2.262 -2.878
C -1.065 -1.939 3.418
H 1.514 -0.392 -3.109
O 0.854 -0.448 -0.803
H -0.984 0.489 -0.772
S 0.486 -1.173 3.058
H -0.394 0.468 1.516
C 0.870 -0.915 0.450
O 1.458 -2.215 2.896
C 0.910 0.461 -3.376
H -0.957 -2.385 4.404
C 0.227 -0.414 1.512
F -1.984 2.029 -2.614
H -1.841 -1.179 3.433
H 0.930 0.800 -4.402
H -0.568 2.510 -3.932
H 1.499 -1.788 0.551
O 0.686 -0.138 4.028
H 0.402 1.525 -0.400

Structure: C=C(CO/C=C/S(C)(=O)=O)C(F)F

21
C6H13NSi
H -3.142 -0.846 0.301
C 2.493 0.598 1.302
C -1.058 0.828 0.457
H -1.720 1.605 0.845
H 0.083 -0.601 -1.449
C 1.392 1.043 0.750
H -1.414 -1.237 -2.142
N -1.675 0.288 -0.746
H -3.519 -0.445 -1.386
C -0.947 -0.872 -1.229
H 0.324 2.226 -0.570
H 4.818 -0.302 0.146
Si 3.461 -0.766 0.498
H -0.939 -1.690 -0.490
H 2.750 -1.189 -0.722
C -3.056 -0.069 -0.475
H -3.607 0.810 -0.145
H 2.824 1.045 2.235
H -0.954 0.060 1.241
H 3.598 -1.915 1.415
C 0.287 1.431 0.165

Structure: CN(C)CC=C=C[SiH3]